Conformers, calculated (gas phase, atoms numbered as in the SMILES, hydrogens last, from a machine-learned potential, ±0.1 kcal/mol):

N#CC[C@H]1CC[C@H](C=O)C1

| conformer | shape | relative energy (kcal/mol) |
| --- | --- | --- |
| 1 | C2-C3-C4-C5 -59°; C6-C7-C8-O9 -115° | 0.00 |
| 2 | C2-C3-C4-C5 -178°; C6-C7-C8-O9 -6° | 0.51 |
| 3 | C2-C3-C4-C5 62°; C6-C7-C8-O9 -4° | 0.90 |
| 4 | C2-C3-C4-C5 -60°; C6-C7-C8-O9 115° | 1.12 |
| 5 | C2-C3-C4-C5 62°; C6-C7-C8-O9 116° | 1.36 |

CC[C@H](O)C[SiH3]

| conformer | shape | relative energy (kcal/mol) |
| --- | --- | --- |
| 1 | C1-C2-C3-O4 -62°; C2-C3-O4-H13 62°; C2-C3-C5-Si6 173° | 0.00 |
| 2 | C1-C2-C3-O4 -59°; C2-C3-O4-H13 61°; C2-C3-C5-Si6 -63° | 0.59 |
| 3 | C1-C2-C3-O4 67°; C2-C3-O4-H13 -176°; C2-C3-C5-Si6 -58° | 0.76 |
| 4 | C1-C2-C3-O4 61°; C2-C3-O4-H13 59°; C2-C3-C5-Si6 177° | 0.78 |
| 5 | C1-C2-C3-O4 -175°; C2-C3-O4-H13 -64°; C2-C3-C5-Si6 56° | 1.20 |

CC(C)(C)[C@H]1CCC(=O)[C@@H](O)C1

| conformer | shape | relative energy (kcal/mol) |
| --- | --- | --- |
| 1 | C1-C2-C5-C6 58°; C8-C10-O11-H28 -4°; hydrogen bond O11-H···O9 2.03 Å | 0.00 |
| 2 | C1-C2-C5-C6 -175°; C8-C10-O11-H28 -11°; hydrogen bond O11-H···O9 2.05 Å | 3.68 |
| 3 | C1-C2-C5-C6 169°; C8-C10-O11-H28 -60° | 8.05 |